Conformers (calculated, gas phase, atoms numbered as in the SMILES, hydrogens last, from a machine-learned potential, ±0.4 kJ/mol):

C=CO[C@]1(O)C[C@@H](N)[C@H]1N:

conformer	shape	relative energy (kJ/mol)
1	C1-C2-O3-C4 171°; C2-O3-C4-O5 62°; O3-C4-O5-H14 90°; C6-C7-N8-H18 -89°; C7-C9-N10-H21 -11°; hydrogen bond O5-H···N10 2.10 Å; hydrogen bond N10-H···N8 2.27 Å	0.0
2	C1-C2-O3-C4 168°; C2-O3-C4-O5 62°; O3-C4-O5-H14 -176°; C6-C7-N8-H18 158°; C7-C9-N10-H21 87°; hydrogen bond O5-H···N8 2.06 Å	4.9
3	C1-C2-O3-C4 -164°; C2-O3-C4-O5 -60°; O3-C4-O5-H14 143°; C6-C7-N8-H18 -164°; C7-C9-N10-H21 -10°; hydrogen bond O5-H···N10 2.02 Å; hydrogen bond N10-H···N8 2.20 Å	9.7
4	C1-C2-O3-C4 166°; C2-O3-C4-O5 63°; O3-C4-O5-H14 132°; C6-C7-N8-H18 -45°; C7-C9-N10-H21 -128°; hydrogen bond O5-H···N10 2.01 Å; hydrogen bond N10-H···N8 2.21 Å	10.9
5	C1-C2-O3-C4 -172°; C2-O3-C4-O5 -65°; O3-C4-O5-H14 -60°; C6-C7-N8-H18 165°; C7-C9-N10-H21 74°	12.7

C=CO[C@]1(O)C[C@@H](N)[C@@H]1N:

conformer	shape	relative energy (kJ/mol)
1	C1-C2-O3-C4 172°; C2-O3-C4-O5 64°; O3-C4-O5-H14 56°; C6-C7-N8-H18 178°; C7-C9-N10-H21 172°	0.0
2	C1-C2-O3-C4 173°; C2-O3-C4-O5 63°; O3-C4-O5-H14 61°; C6-C7-N8-H18 -180°; C7-C9-N10-H21 -51°	2.0
3	C1-C2-O3-C4 -171°; C2-O3-C4-O5 -53°; O3-C4-O5-H14 -62°; C6-C7-N8-H18 178°; C7-C9-N10-H21 177°	2.2
4	C1-C2-O3-C4 -8°; C2-O3-C4-O5 65°; O3-C4-O5-H14 62°; C6-C7-N8-H18 43°; C7-C9-N10-H21 68°	2.4
5	C1-C2-O3-C4 -8°; C2-O3-C4-O5 66°; O3-C4-O5-H14 53°; C6-C7-N8-H18 177°; C7-C9-N10-H21 172°	2.4

C=CO[C@]12C[C@H](Cc3cnc[nH]3)N[C@]1(F)SCS2:

conformer	shape	relative energy (kJ/mol)
1	C1-C2-O3-C4 -171°; C2-O3-C4-C5 -73°; C5-C6-C7-C8 -55°; C6-C7-C8-C9 130°	0.0
2	C1-C2-O3-C4 160°; C2-O3-C4-C5 -70°; C5-C6-C7-C8 -172°; C6-C7-C8-C9 -111°	2.4
3	C1-C2-O3-C4 157°; C2-O3-C4-C5 -71°; C5-C6-C7-C8 171°; C6-C7-C8-C9 -146°; hydrogen bond N12-H···N13 2.21 Å	5.7
4	C1-C2-O3-C4 -161°; C2-O3-C4-C5 -174°; C5-C6-C7-C8 -173°; C6-C7-C8-C9 -108°	7.6
5	C1-C2-O3-C4 -3°; C2-O3-C4-C5 -71°; C5-C6-C7-C8 171°; C6-C7-C8-C9 -145°; hydrogen bond N12-H···N13 2.21 Å	10.0

C=CO[C@]12C[C@@H](Cc3cnc[nH]3)N[C@@]1(F)SCS2:

conformer	shape	relative energy (kJ/mol)
1	C1-C2-O3-C4 178°; C2-O3-C4-C5 176°; C5-C6-C7-C8 49°; C6-C7-C8-C9 -126°	0.0
2	C1-C2-O3-C4 -173°; C2-O3-C4-C5 -175°; C5-C6-C7-C8 50°; C6-C7-C8-C9 -125°	1.7
3	C1-C2-O3-C4 166°; C2-O3-C4-C5 -60°; C5-C6-C7-C8 -172°; C6-C7-C8-C9 145°; hydrogen bond N12-H···N13 2.21 Å	4.5
4	C1-C2-O3-C4 -2°; C2-O3-C4-C5 -60°; C5-C6-C7-C8 -172°; C6-C7-C8-C9 144°; hydrogen bond N12-H···N13 2.22 Å	5.3
5	C1-C2-O3-C4 -4°; C2-O3-C4-C5 -69°; C5-C6-C7-C8 52°; C6-C7-C8-C9 -124°	6.4

C=CO[C@H]1CCc2ncoc2[C@H](C(=O)OC)C1:

conformer	shape	relative energy (kJ/mol)
1	C1-C2-O3-C4 -159°; C2-O3-C4-C5 71°; C11-C12-C13-O14 -86°; C12-C13-O15-C16 -177°	0.0
2	C1-C2-O3-C4 0°; C2-O3-C4-C5 155°; C11-C12-C13-O14 -82°; C12-C13-O15-C16 -177°	0.2
3	C1-C2-O3-C4 156°; C2-O3-C4-C5 162°; C11-C12-C13-O14 -91°; C12-C13-O15-C16 -177°	0.4
4	C1-C2-O3-C4 -161°; C2-O3-C4-C5 70°; C11-C12-C13-O14 116°; C12-C13-O15-C16 178°	1.9
5	C1-C2-O3-C4 159°; C2-O3-C4-C5 161°; C11-C12-C13-O14 -78°; C12-C13-O15-C16 -178°	4.3

C=CO[C@H]1CCc2ncoc2[C@@H](C(=O)OC)C1:

conformer	shape	relative energy (kJ/mol)
1	C1-C2-O3-C4 -1°; C2-O3-C4-C5 160°; C11-C12-C13-O14 -122°; C12-C13-O15-C16 -179°	0.0
2	C1-C2-O3-C4 -1°; C2-O3-C4-C5 159°; C11-C12-C13-O14 74°; C12-C13-O15-C16 179°	0.1
3	C1-C2-O3-C4 0°; C2-O3-C4-C5 79°; C11-C12-C13-O14 -122°; C12-C13-O15-C16 -179°	0.4
4	C1-C2-O3-C4 -1°; C2-O3-C4-C5 155°; C11-C12-C13-O14 -124°; C12-C13-O15-C16 -180°	5.6
5	C1-C2-O3-C4 -1°; C2-O3-C4-C5 155°; C11-C12-C13-O14 53°; C12-C13-O15-C16 -178°	6.7